Computed tautomeric equilibria (gas phase, 298.15 K, from a machine-learned potential, ±0.03 eV)

tautomer A,tautomer B,ΔH (A to B) (eV),ΔG (A to B) (eV)
CC(C)(C)C1CCN(C2CC2)C(=O)C1,CC(C)(C)C1C=C(O)N(C2CC2)CC1,0.952,0.959
CC(=O)NCNS(=O)(=O)c1cccc(Cl)c1,C=C(O)NCNS(=O)(=O)c1cccc(Cl)c1,1.216,1.226
CC(=O)NCNS(=O)(=O)c1cccc(Cl)c1,CC(O)=NCNS(=O)(=O)c1cccc(Cl)c1,0.627,0.651